**Isomers, computed (gas phase, 298.15 K, from a machine-learned potential, ±0.3 kcal/mol)**

**C10H15NSi**

isomer	ΔH relative to the lowest isomer listed (kcal/mol)
C[Si](C)(C)/C=C/C=C/C=C\C#N	0.0
C[Si](C)(C)/C=C/C=C/C=C/C#N	0.4
C[Si](C)(C)/C=C/C=C\C=C\C#N	0.9
C[Si](C)(C)/C=C/C=C\C=C/C#N	1.9

**C11H13NO4S**

isomer	ΔH relative to the lowest isomer listed (kcal/mol)
COc1ccc(CC(=O)O/N=C\[S@](C)=O)cc1	0.0
COc1ccc(CC(=O)O/N=C/[S@](C)=O)cc1	1.8

**C13H25F2N3O**

isomer	ΔH relative to the lowest isomer listed (kcal/mol)
CNC(C)(C)N1[C@H]2C[C@H](CO)C[C@@]2(CN)CC1(F)F	0.0
CNC(C)(C)N1[C@H]2C[C@@H](CO)C[C@@]2(CN)CC1(F)F	0.4
CNC(C)(C)N1[C@H]2C[C@H](CO)C[C@]2(CN)CC1(F)F	11.7
CNC(C)(C)N1[C@H]2C[C@@H](CO)C[C@]2(CN)CC1(F)F	12.2